**Computed conformers (gas phase, atoms numbered as in the SMILES, hydrogens last, ±0.004 eV)**

FC(F)(F)Oc1cccc(O[C@H]2C[C@H]3CCC[C@@H]3N2)n1

| conformer | shape | ΔE (eV) |
| --- | --- | --- |
| 1 | F1-C2-O5-C6 -176°; C2-O5-C6-C7 171°; C9-C10-O11-C12 176°; C10-O11-C12-C13 76° | 0.000 |
| 2 | F1-C2-O5-C6 180°; C2-O5-C6-C7 0°; C9-C10-O11-C12 -175°; C10-O11-C12-C13 172° | 0.048 |
| 3 | F1-C2-O5-C6 -179°; C2-O5-C6-C7 -3°; C9-C10-O11-C12 178°; C10-O11-C12-C13 76° | 0.074 |

FC(F)(F)Oc1cccc(O[C@H]2C[C@@H]3CCC[C@H]3N2)n1

| conformer | shape | ΔE (eV) |
| --- | --- | --- |
| 1 | F1-C2-O5-C6 -63°; C2-O5-C6-C7 -176°; C9-C10-O11-C12 175°; C10-O11-C12-C13 177° | 0.000 |
| 2 | F1-C2-O5-C6 60°; C2-O5-C6-C7 2°; C9-C10-O11-C12 175°; C10-O11-C12-C13 176° | 0.083 |
| 3 | F1-C2-O5-C6 -179°; C2-O5-C6-C7 -1°; C9-C10-O11-C12 179°; C10-O11-C12-C13 80° | 0.164 |
| 4 | F1-C2-O5-C6 -65°; C2-O5-C6-C7 90°; C9-C10-O11-C12 180°; C10-O11-C12-C13 80° | 0.171 |
| 5 | F1-C2-O5-C6 -58°; C2-O5-C6-C7 172°; C9-C10-O11-C12 176°; C10-O11-C12-C13 82° | 0.197 |

FC(F)(F)Oc1cccc(O[C@H]2C[C@@H]3CCC[C@@H]3N2)n1

| conformer | shape | ΔE (eV) |
| --- | --- | --- |
| 1 | F1-C2-O5-C6 -58°; C2-O5-C6-C7 172°; C9-C10-O11-C12 179°; C10-O11-C12-C13 81° | 0.000 |
| 2 | F1-C2-O5-C6 60°; C2-O5-C6-C7 -177°; C9-C10-O11-C12 -179°; C10-O11-C12-C13 178° | 0.021 |
| 3 | F1-C2-O5-C6 -60°; C2-O5-C6-C7 175°; C9-C10-O11-C12 177°; C10-O11-C12-C13 81° | 0.082 |
| 4 | F1-C2-O5-C6 62°; C2-O5-C6-C7 179°; C9-C10-O11-C12 -178°; C10-O11-C12-C13 175° | 0.111 |